# Calculated bonds broken and formed (gas phase, 298.15 K, bond dissociation enthalpies in kcal/mol, ±0.5 kcal/mol)

CCC(N)CCO + methane, C -> CCC(C)CCO + ammonia, N
Broken: C-N in CCC(N)CCO 88.8, C-H in methane, C 104.7
Formed: C-C in CCC(C)CCO 87.2, N-H in ammonia, N 107.2
ΔH = 193.5 - 194.4 = -0.9 kcal/mol

CCOC(=S)CC(N)=O + hydrogen fluoride, F -> CCF + NC(=O)CC(O)=S
Broken: C-O in CCOC(=S)CC(N)=O 64.8, F-H in hydrogen fluoride, F 136.3
Formed: C-F in CCF 113.1, O-H in NC(=O)CC(O)=S 84.3
ΔH = 201.1 - 197.4 = 3.7 kcal/mol

N#CCN=CC=CCO + hydrogen, [H][H] -> water, O + CC=CC=NCC#N
Broken: O-C in N#CCN=CC=CCO 75.2, H-H in hydrogen, [H][H] 104.1
Formed: O-H in water, O 118.6, C-H in CC=CC=NCC#N 84.1
ΔH = 179.3 - 202.7 = -23.4 kcal/mol

C#CCC(N)=S + hydrogen fluoride, F -> NC(=S)CF + acetylene, C#C
Broken: C-C in C#CCC(N)=S 115.8, F-H in hydrogen fluoride, F 136.3
Formed: C-F in NC(=S)CF 103.5, C-H in acetylene, C#C 133.2
ΔH = 252.1 - 236.7 = 15.4 kcal/mol

SCC=CBr + hydrogen chloride, Cl -> SCC=CCl + hydrogen bromide, Br
Broken: C-Br in SCC=CBr 80.9, Cl-H in hydrogen chloride, Cl 103.0
Formed: C-Cl in SCC=CCl 95.4, Br-H in hydrogen bromide, Br 87.2
ΔH = 183.9 - 182.6 = 1.3 kcal/mol

N#Cc1csc(S)n1 + hydrogen peroxide, OO -> N#CO + Oc1csc(S)n1
Broken: C-C in N#Cc1csc(S)n1 132.8, O-O in hydrogen peroxide, OO 50.1
Formed: C-O in N#CO 117.6, C-O in Oc1csc(S)n1 115.2
ΔH = 182.9 - 232.8 = -49.9 kcal/mol